Heats of reaction, computed (isolated molecules, 298.15 K, from a machine-learned potential, ±4 kJ/mol)

reaction	reaction enthalpy (kJ/mol)	ΔG (kJ/mol)
CC(=O)OCSCc1ccc([N+](=O)[O-])cc1 + OO = CC(=O)OCS(=O)Cc1ccc([N+](=O)[O-])cc1 + O	-195	-191